# Computed geometry (isolated molecules, Å, at the energy minimum)

42
C13H20FN5O3
N -2.19 -3.66 -0.47
C 2.44 0.02 0.71
H -2.46 -2.50 -3.08
H 3.09 -0.17 2.66
H 1.06 4.68 -2.15
H -3.05 -3.84 0.03
N 2.25 -0.32 2.13
H 0.07 -3.78 -1.95
C -0.08 1.85 0.31
H -0.95 0.60 2.39
C -0.13 0.03 1.97
F 1.31 1.75 2.73
H 3.24 -0.60 0.32
H -0.82 -4.29 -3.39
H -3.00 -1.76 -0.89
H -0.94 -1.67 -2.73
O -1.03 2.48 0.67
C 1.10 3.78 -0.15
C -1.60 -2.48 -2.41
O 1.02 2.42 -0.26
H -1.03 0.05 -1.37
C 1.40 5.71 0.82
C 0.03 0.34 0.47
C -0.92 -3.85 -2.40
H 1.25 3.90 1.95
N 1.26 -0.22 -0.08
H -0.35 -1.04 2.07
N 1.34 5.98 -0.46
C -2.07 -2.32 -0.97
H -2.08 0.16 0.07
H -2.72 -4.99 -2.06
C -1.85 -4.64 -1.49
C -1.14 -0.25 -0.32
H 2.73 1.07 0.59
N 1.28 4.38 1.07
O -1.09 -1.64 -0.17
C 1.14 4.77 -1.09
H 1.10 -1.22 -0.15
C 1.15 0.31 2.72
H -1.36 -5.51 -1.05
H 1.08 0.05 3.77
H 1.54 6.43 1.61

Structure: O=C(Oc1cnc[nH]1)[C@]1(CO[C@H]2CCCN2)C[C@H](F)NCN1

42
C13H20FN5O3
N 2.41 1.13 0.67
C 0.83 -0.65 0.93
H -4.35 0.25 -0.21
H 1.77 1.71 1.20
H 1.11 1.42 -1.75
N -2.41 2.42 -0.20
C -2.96 1.55 0.84
N -1.21 -2.19 2.23
H -3.83 2.00 1.30
O 0.19 -1.66 0.31
H 3.77 2.67 0.44
H -1.30 2.10 -1.94
C -2.42 0.34 -1.20
H 4.97 0.80 -0.15
H -2.23 1.33 1.63
N 4.29 1.12 -0.83
C -0.81 -2.36 0.93
H -1.91 3.22 0.17
H 4.56 -0.67 -1.81
H 2.73 2.46 -0.97
C -2.26 -3.05 2.41
H -3.03 0.44 -2.10
C 1.66 0.13 -0.08
H -0.78 -1.55 2.87
C 3.28 1.93 -0.18
H 0.24 -0.12 -1.67
O -0.36 1.31 -0.29
C -3.30 0.27 0.06
F 3.16 0.46 -2.70
H -1.79 -0.54 -1.33
H -3.09 -0.63 0.65
N -2.53 -3.73 1.33
C -1.58 1.60 -1.01
O 0.73 -0.40 2.10
C 3.74 -0.01 -1.52
C 0.64 0.70 -1.07
H -1.61 -3.69 -0.62
H 2.19 -1.49 -1.43
H -2.77 -3.13 3.35
C 2.68 -0.79 -0.76
C -1.62 -3.31 0.38
H 3.20 -1.36 0.02

Structure: O=C(Oc1cnc[nH]1)[C@]1(CO[C@H]2CCCN2)C[C@@H](F)NCN1

42
C13H20FN5O3
O -0.40 -1.63 1.36
C 1.40 -3.43 -2.04
C 3.45 1.28 -1.62
O -0.82 -1.06 -0.79
H 1.44 0.92 -1.89
N 0.38 -4.24 -1.94
C -2.23 0.42 2.17
H 1.70 -1.33 -1.62
C -0.64 -3.48 -1.42
C -3.38 -0.55 1.89
C 3.05 1.43 0.69
C -1.36 0.55 0.91
N 1.11 -2.17 -1.62
N -3.90 -0.41 0.57
H 3.77 0.67 1.00
H -2.64 1.40 2.40
N 2.20 0.53 -1.34
H -1.78 0.92 -1.04
C 1.84 0.74 0.06
H -1.62 -3.89 -1.22
H 3.39 1.76 -2.60
C -3.58 0.86 -0.05
H -3.09 -1.58 2.07
H 4.28 0.58 -1.64
H -3.73 -1.21 -0.01
C -0.14 1.42 1.22
N -2.15 1.18 -0.13
H 2.76 2.01 1.57
H -1.64 0.07 3.01
H 2.38 -3.69 -2.42
O 0.69 1.58 0.08
H 0.43 0.99 2.05
F -4.38 -0.26 2.83
H -0.50 2.40 1.50
C -0.82 -0.85 0.56
C -0.20 -2.21 -1.22
C 3.60 2.26 -0.46
H -4.00 0.89 -1.05
H -4.08 1.63 0.54
H 4.63 2.58 -0.31
H 2.98 3.14 -0.62
H 1.61 -0.21 0.55

Structure: O=C(Oc1cnc[nH]1)[C@]1(CO[C@@H]2CCCN2)C[C@@H](F)NCN1

20
C7H3F2N5O3
H -3.14 -1.39 -0.21
N 2.99 0.59 -2.47
C -1.58 -1.00 1.23
C -1.24 -0.82 2.57
C -2.89 -1.62 0.83
C 1.94 1.33 -2.29
O 3.58 1.09 -3.56
H 1.73 0.45 2.18
C 0.95 1.18 -1.20
C 0.39 -0.16 0.61
N -0.76 -0.67 0.24
F -3.88 -1.19 1.64
F -2.81 -2.97 0.97
N 2.81 2.18 -4.03
N -0.06 -0.30 2.92
O -0.00 1.89 -1.07
H -1.92 -1.08 3.36
O 1.30 0.16 -0.39
C 0.76 0.03 1.93
N 1.83 2.31 -3.26

Structure: O=C(Oc1cncc(C(F)F)n1)c1nnon1

29
C12H12FNO3
H 2.16 1.41 -2.38
C -1.77 -1.08 -0.32
C 1.77 1.16 -1.40
O -1.05 1.21 0.78
H 1.60 -0.98 -1.43
H 2.37 0.26 2.31
H -3.44 -0.69 -1.63
C -1.31 -1.83 0.76
C -3.32 -2.90 0.95
H 3.21 -0.37 -1.01
C -3.82 -2.19 -0.13
H -0.06 2.34 -1.80
C 0.42 1.72 -1.05
C 2.14 -0.21 -0.89
N -2.07 -2.72 1.39
O -0.92 -0.20 -0.97
C -3.05 -1.26 -0.79
H -3.93 -3.63 1.45
C 2.48 0.59 1.28
C -0.57 0.92 -0.27
H -0.30 -1.68 1.12
H 2.66 2.71 1.45
O 1.79 -0.36 0.47
H 1.02 2.12 1.66
H 3.55 0.55 1.01
C 1.65 2.28 -0.39
C 1.93 1.99 1.08
H 1.93 3.26 -0.73
F -5.08 -2.42 -0.53

Structure: O=C(Oc1cncc(F)c1)[C@H]1[C@H]2CCOC[C@H]21

29
C12H12FNO3
C -2.50 3.58 2.39
H 1.46 -2.18 -3.24
H -0.64 2.57 2.80
C 1.78 -1.71 -2.32
H -2.49 1.96 -1.02
O -0.35 1.39 0.49
F -2.55 4.18 3.58
O 3.14 -2.15 -0.36
C -2.48 2.42 -0.05
C 2.09 -2.59 0.48
H 2.35 -2.27 1.49
C -3.51 3.80 1.47
C -0.59 0.10 0.10
H 2.64 -3.60 -1.73
H -0.39 -1.72 -1.79
N -3.50 3.23 0.26
C -1.44 2.17 0.84
H 2.06 -3.69 0.47
H 1.58 0.01 -0.17
C -1.43 2.75 2.09
C 0.60 -1.60 -1.37
H 3.83 -2.39 -2.24
O -1.68 -0.39 0.08
C 0.67 -0.57 -0.25
C 0.76 -2.05 0.05
H -0.11 -2.47 0.53
C 2.90 -2.53 -1.70
H 2.15 -0.72 -2.57
H -4.33 4.46 1.71

Structure: O=C(Oc1cncc(F)c1)[C@@H]1[C@H]2CCOC[C@H]21